Calculated tautomeric equilibria (gas phase, 298.15 K, ±0.018 eV)

| tautomer A | tautomer B | ΔH (A to B) (eV) | ΔG (A to B) (eV) | B at equilibrium (%) |
| --- | --- | --- | --- | --- |
| C=C(O)CCP(C)(C)=O | CC(=O)CCP(C)(C)=O | -0.409 | -0.459 | >99 |
| CC(O)=CCP(C)(C)=O | CC(=O)CCP(C)(C)=O | -0.202 | -0.226 | >99 |